Distorted molecules: computed positions (Å) and forces (eV/Å, ±0.009); atoms in the order of the SMILES, hydrogens last

**CC#C/C=C(\C)OC**

Energy above the relaxed shape: 6.037 eV

atom x y z Fx Fy Fz
C1 1.453 -3.068 -1.782 8.274 14.960 -9.329
C2 0.963 -2.097 -0.836 1.742 -1.649 -3.247
C3 0.575 -1.232 -0.161 -2.218 5.461 4.277
C4 0.135 -0.164 0.739 -2.850 3.998 -5.292
C5 -0.533 1.159 0.353 4.401 -13.133 -8.475
C6 -0.964 1.247 -1.219 3.204 3.703 2.127
O7 -0.994 1.983 1.058 -4.298 7.652 5.985
C8 -0.832 1.954 2.475 7.320 -5.248 -5.090
H9 2.570 -3.102 -1.764 -0.920 -0.231 0.147
H10 1.202 -2.778 -2.960 0.170 -1.025 3.262
H11 1.078 -3.724 -1.421 -7.555 -15.812 5.898
H12 0.394 -0.075 1.680 1.602 -0.720 4.567
H13 -0.442 2.332 -1.498 -1.454 -2.682 0.161
H14 -2.011 1.361 -1.311 -1.074 0.071 -0.065
H15 -0.555 0.472 -1.855 0.102 -0.088 0.339
H16 -1.052 2.737 2.900 -3.642 7.832 3.677
H17 0.319 2.008 2.616 -1.365 -0.522 -0.101
H18 -1.106 1.066 2.873 -1.437 -2.568 1.159

**CC(=O)CC/C(=N/O)C(C)C**

Energy above the relaxed shape: 3.739 eV

atom x y z Fx Fy Fz
C1 3.430 -0.209 0.986 3.398 -2.038 -1.742
C2 2.066 -0.145 1.331 -6.277 3.131 2.687
O3 1.427 0.849 1.898 3.533 -3.121 -2.120
C4 1.107 -1.364 1.122 7.009 -0.223 -4.757
C5 -0.134 -0.836 0.714 -7.017 -3.553 -2.507
C6 -0.487 -0.148 -0.653 8.095 -2.539 3.329
N7 0.684 -0.090 -1.223 -2.540 2.009 -2.270
O8 0.401 0.758 -2.437 1.265 -0.755 0.032
C9 -1.698 0.407 -1.013 -3.995 0.790 0.392
C10 -1.788 1.835 -0.314 1.467 1.513 -3.878
C11 -2.919 -0.430 -0.484 -0.430 2.785 0.800
H12 3.882 -1.177 1.429 -0.554 1.547 -0.580
H13 4.041 0.637 1.166 0.299 0.882 1.117
H14 3.622 -0.301 -0.126 -0.901 -0.407 0.939
H15 1.292 -1.934 2.000 -0.918 -0.858 0.589
H16 1.664 -1.985 0.064 -1.642 1.402 3.323
H17 -0.866 -1.802 0.516 1.318 1.846 1.155
H18 -0.559 -0.302 1.492 -1.129 1.108 1.446
H19 1.202 0.655 -2.969 -0.192 -0.010 0.278
H20 -1.728 0.326 -2.106 -0.169 1.082 0.242
H21 -2.703 2.355 -0.683 0.276 -0.578 1.057
H22 -0.969 2.536 -0.778 -1.157 -1.461 0.734
H23 -1.547 1.844 0.732 -0.581 -0.332 0.526
H24 -2.970 -1.428 -0.848 0.020 -0.739 -0.172
H25 -3.839 0.161 -0.785 0.915 -0.938 0.169
H26 -2.903 -0.359 0.630 -0.093 -0.544 -0.790

**O=C(O)[C@@H]1C(=O)N[C@H]1F**

Energy above the relaxed shape: 2.270 eV

atom x y z Fx Fy Fz
O1 -0.649 -1.790 -0.940 -0.306 -1.629 -0.667
C2 -0.763 -1.235 0.121 -1.476 -1.575 -2.011
O3 -1.654 -1.588 1.057 0.488 0.446 0.134
C4 -0.005 -0.058 0.224 0.087 -0.021 11.564
C5 -0.478 1.291 -0.058 -0.868 0.705 -2.206
O6 -1.501 1.904 -0.019 -0.022 0.196 0.394
N7 0.711 1.468 -0.720 1.083 1.679 -0.708
C8 1.304 0.236 -0.284 1.533 0.077 -3.394
F9 2.427 0.427 0.481 -0.794 -0.303 0.392
H10 -2.172 -2.316 0.688 0.113 0.024 -0.057
H11 0.202 -0.008 1.619 -0.558 -0.029 -3.418
H12 0.989 2.136 -1.420 0.191 0.212 0.244
H13 1.544 -0.479 -1.066 0.531 0.216 -0.267